Isomers (calculated, gas phase, 298.15 K):

C12H19NS2 (±0.03 eV):

| isomer | relative enthalpy (eV) |
| --- | --- |
| CC(C)(C)CSSCc1ccc(N)cc1 | 0.000 |
| C(=C/[C@@H]1N[C@@H]2CCCC[C@H]2CS1)/[C@@H]1CS1 | 1.479 |

C6H10O2 (±0.016 eV):

| isomer | relative enthalpy (eV) |
| --- | --- |
| C=CCCOC(C)=O | 0.000 |
| C=COC(=O)CCC | 0.005 |
| C=CCOC(=O)CC | 0.052 |
| CCCC(=O)CC=O | 0.057 |
| C/C=C/C(=O)CCO | 0.300 |
| CC#CC(CO)CO | 1.587 |
| CC#C[C@@H](O)COC | 2.047 |
| C#CCCCOOC | 4.462 |

C10H15FO (±0.01 eV):

| isomer | relative enthalpy (eV) |
| --- | --- |
| C=CC[C@@H](C=C)OC/C=C/CF | 0.000 |
| C=CC[C@@H](C=C)OC/C=C\CF | 0.084 |

C11H12ClNO (±0.01 eV):

| isomer | relative enthalpy (eV) |
| --- | --- |
| C=C[C@@H](CCl)O/C=C\c1ccncc1 | 0.000 |
| C=C[C@@H](CCl)O/C=C/c1ccncc1 | 0.015 |

C14H15ClN2O4 (±0.013 eV):

| isomer | relative enthalpy (eV) |
| --- | --- |
| COc1c(Cl)cc(C(=O)O)nc1C#C[C@@]1(CCO)C[N@@]1C | 0.000 |
| COc1c(Cl)cc(C(=O)O)nc1C#C[C@@]1(CCO)C[N@]1C | 0.171 |

C15H15N5OS (±0.014 eV):

| isomer | relative enthalpy (eV) |
| --- | --- |
| NN[C@@H](CO)c1ccc(/N=C/c2cc3cnccc3cn2)s1 | 0.000 |
| NN[C@@H](CO)c1ccc(/N=C\c2cc3cnccc3cn2)s1 | 0.313 |

C10H13NO3S (±0.011 eV):

| isomer | relative enthalpy (eV) |
| --- | --- |
| COc1ccc(C[C@@H](N=O)[S@@](C)=O)cc1 | 0.000 |
| COc1ccc(C[C@@H](N=O)[S@](C)=O)cc1 | 0.022 |

C11H10N2O2 (±0.011 eV):

| isomer | relative enthalpy (eV) |
| --- | --- |
| CC(=O)OC/N=C/c1ccc(C#N)cc1 | 0.000 |
| CC(=O)OC/N=C\c1ccc(C#N)cc1 | 0.271 |